Calculated conformers (isolated molecules, atoms numbered as in the SMILES, hydrogens last, from a machine-learned potential, ±0.1 kcal/mol):

**CC/C=C\[C@H]1C[C@@H]1Cc1ccccc1**

conformer: shape | energy above the lowest (kcal/mol)
1: C1-C2-C3-C4 112°; C3-C4-C5-C6 153°; C6-C7-C8-C9 -153°; C7-C8-C9-C10 15° | 0.00
2: C1-C2-C3-C4 -109°; C3-C4-C5-C6 156°; C6-C7-C8-C9 -154°; C7-C8-C9-C10 -162° | 0.34
3: C1-C2-C3-C4 115°; C3-C4-C5-C6 -129°; C6-C7-C8-C9 -154°; C7-C8-C9-C10 98° | 0.62
4: C1-C2-C3-C4 -100°; C3-C4-C5-C6 157°; C6-C7-C8-C9 -151°; C7-C8-C9-C10 -87° | 0.69
5: C1-C2-C3-C4 -105°; C3-C4-C5-C6 -143°; C6-C7-C8-C9 -151°; C7-C8-C9-C10 -76° | 1.00

**CC/C=C/[C@H]1C[C@H]1[Si](C)(C)C**

1: C1-C2-C3-C4 -1°; C3-C4-C5-C6 151°; C6-C7-Si8-C9 13° | 0.00
2: C1-C2-C3-C4 -117°; C3-C4-C5-C6 153°; C6-C7-Si8-C9 138° | 0.05
3: C1-C2-C3-C4 119°; C3-C4-C5-C6 149°; C6-C7-Si8-C9 -106° | 0.09
4: C1-C2-C3-C4 114°; C3-C4-C5-C6 19°; C6-C7-Si8-C9 5° | 0.31
5: C1-C2-C3-C4 -122°; C3-C4-C5-C6 22°; C6-C7-Si8-C9 -107° | 0.51

**CC/C=C/[C@H]1C[C@@H]1[Si](C)(C)C**

1: C1-C2-C3-C4 -119°; C3-C4-C5-C6 147°; C6-C7-Si8-C9 -156° | 0.00
2: C1-C2-C3-C4 -118°; C3-C4-C5-C6 149°; C6-C7-Si8-C9 93° | 0.00
3: C1-C2-C3-C4 -119°; C3-C4-C5-C6 21°; C6-C7-Si8-C9 -151° | 1.40
4: C1-C2-C3-C4 0°; C3-C4-C5-C6 -35°; C6-C7-Si8-C9 -155° | 2.29

**CC/C=C\[C@H]1C[C@H]1[Si](C)(C)C**

1: C1-C2-C3-C4 116°; C3-C4-C5-C6 163°; C6-C7-Si8-C9 137° | 0.00
2: C1-C2-C3-C4 -114°; C3-C4-C5-C6 -177°; C6-C7-Si8-C9 20° | 0.19
3: C1-C2-C3-C4 -114°; C3-C4-C5-C6 48°; C6-C7-Si8-C9 142° | 0.95
4: C1-C2-C3-C4 124°; C3-C4-C5-C6 52°; C6-C7-Si8-C9 144° | 1.40

**CC/C=C\[C@H]1C[C@@H]1[Si](C)(C)C**

1: C1-C2-C3-C4 110°; C3-C4-C5-C6 156°; C6-C7-Si8-C9 99° | 0.00
2: C1-C2-C3-C4 -117°; C3-C4-C5-C6 153°; C6-C7-Si8-C9 -25° | 0.09
3: C1-C2-C3-C4 -120°; C3-C4-C5-C6 -147°; C6-C7-Si8-C9 88° | 1.99
4: C1-C2-C3-C4 -119°; C3-C4-C5-C6 56°; C6-C7-Si8-C9 -151° | 2.05
5: C1-C2-C3-C4 118°; C3-C4-C5-C6 73°; C6-C7-Si8-C9 83° | 2.39

**CC/C=C/[C@H]1C[C@H]1c1cccs1**

1: C1-C2-C3-C4 -118°; C3-C4-C5-C6 148°; C6-C7-C8-C9 -29° | 0.00
2: C1-C2-C3-C4 -1°; C3-C4-C5-C6 147°; C6-C7-C8-C9 -30° | 0.02
3: C1-C2-C3-C4 0°; C3-C4-C5-C6 147°; C6-C7-C8-C9 147° | 0.50
4: C1-C2-C3-C4 0°; C3-C4-C5-C6 148°; C6-C7-C8-C9 131° | 0.54